Vibrations of CN(C)[C@@H]1CO[C@@H](Cl)C1, C6H12ClNO, computed (isolated molecules, harmonic)

Vibrational wavenumbers, cm⁻¹: 57, 88, 142, 191, 260, 264, 305, 343, 379, 404, 460, 499, 615, 640, 788, 858, 932, 944, 964, 988, 1065, 1068, 1095, 1103, 1131, 1155, 1183, 1210, 1246, 1259, 1287, 1307, 1315, 1336, 1358, 1379, 1419, 1444, 1474, 1486, 1497, 1502, 1511, 1519, 1521, 2944, 2947, 2951, 3059, 3065, 3086, 3089, 3123, 3131, 3136, 3152, 3160
Zero-point energy: 114.1 kcal/mol
Entropy at 298.15 K (vibrations below 60 cm^-1 counted as 60): 399.6 J/(mol K)
Rotational constants (GHz): 2.699, 0.806, 0.734